Bond dissociation enthalpy by substituent (calculated, isolated molecules, 298.15 K, ±0.5 kcal/mol)

{"substituent": "tert-butyl", "molecule": "CC(C)(C)c1ccc(S)[nH]1", "product": "CC(C)(C)c1[c]cc(S)[nH]1 + [H]", "bond_dissociation_enthalpy_kcal_per_mol": 118.0}
{"substituent": "carbamoyl", "molecule": "NC(=O)c1ccc(S)[nH]1", "product": "NC(=O)c1[c]cc(S)[nH]1 + [H]", "bond_dissociation_enthalpy_kcal_per_mol": 118.5}
{"substituent": "isopropyl", "molecule": "CC(C)c1ccc(S)[nH]1", "product": "CC(C)c1[c]cc(S)[nH]1 + [H]", "bond_dissociation_enthalpy_kcal_per_mol": 119.1}
{"substituent": "cyclopropyl", "molecule": "Sc1ccc(C2CC2)[nH]1", "product": "Sc1c[c]c(C2CC2)[nH]1 + [H]", "bond_dissociation_enthalpy_kcal_per_mol": 119.1}
{"substituent": "hydroxymethyl", "molecule": "OCc1ccc(S)[nH]1", "product": "OCc1[c]cc(S)[nH]1 + [H]", "bond_dissociation_enthalpy_kcal_per_mol": 119.2}
{"substituent": "H", "molecule": "Sc1ccc[nH]1", "product": "Sc1c[c]c[nH]1 + [H]", "bond_dissociation_enthalpy_kcal_per_mol": 119.2}
{"substituent": "methylsulfinyl", "molecule": "CS(=O)c1ccc(S)[nH]1", "product": "CS(=O)c1[c]cc(S)[nH]1 + [H]", "bond_dissociation_enthalpy_kcal_per_mol": 119.6}
{"substituent": "acetamido", "molecule": "CC(=O)Nc1ccc(S)[nH]1", "product": "CC(=O)Nc1[c]cc(S)[nH]1 + [H]", "bond_dissociation_enthalpy_kcal_per_mol": 119.8}
{"substituent": "bromo", "molecule": "Sc1ccc(Br)[nH]1", "product": "Sc1c[c]c(Br)[nH]1 + [H]", "bond_dissociation_enthalpy_kcal_per_mol": 120.4}